Conformers of C=C(C)CC(F)=S, calculated (gas phase, atoms numbered as in the SMILES, hydrogens last, ±0.1 kcal/mol)

| conformer | shape | relative energy (kcal/mol) |
| --- | --- | --- |
| 1 | C1-C2-C4-C5 114°; C2-C4-C5-F6 -67° | 0.00 |
| 2 | C1-C2-C4-C5 -109°; C2-C4-C5-F6 -76° | 0.43 |
| 3 | C1-C2-C4-C5 -6°; C2-C4-C5-F6 -73° | 0.57 |